Computed electron affinities of radicals (gas phase, 298.15 K, ±0.5 kcal/mol)

radical: anion | electron affinity (kcal/mol)
[C]#CC1CCCC(O)N1: [C-]#CC1CCCC(O)N1 | 73.5
C#CC1CCCC([O])N1: C#CC1CCCC([O-])N1 | 54.8
C#CC1CCCC(O)[N]1: C#CC1CCCC(O)[N-]1 | 34.8
COC(=O)c1cccc2c1[N]C(OC)=C2: COC(=O)c1cccc2cc(OC)[n-]c12 | 58.9
CS[CH]C#N: CS[CH-]C#N | 40.1
[NH]CCCc1ccc(Cl)cc1: [NH-]CCCc1ccc(Cl)cc1 | 26.4
[C]#Cc1ccc2ccc(OC(C)=O)nc2c1: [C-]#Cc1ccc2ccc(OC(C)=O)nc2c1 | 80.7
C#Cc1ccc2ccc(OC([CH2])=O)nc2c1: C#Cc1ccc2ccc(OC([CH2-])=O)nc2c1 | 57.8